Calculated torsional energies (isolated molecules, the rest relaxed at each angle, atoms numbered as in the SMILES, hydrogens last, ±0.1 kcal/mol)

**N/C=C/N**

C2-C3-N4-H9 angle (degrees): energy (kcal/mol)
-150: 0.4
-120: 0.4
-90: 1.3
-60: 1.6
-30: 0.4
0: 0.1
30: 0.4
60: 1.6
90: 1.3
120: 0.4
150: 0.4
180: 1.1

**CC(=O)N[C@@H]1CC(=O)N1**

C2-N4-C5-C6 angle (degrees): energy (kcal/mol)
-150: 0.3
-120: 0.6
-90: 1.0
-60: 1.8
-30: 4.4
0: 5.7
30: 3.5
60: 3.6
90: 6.5
120: 3.5
150: 0.5
180: 0.0

**C=C[C@@H]1C[C@@H]1P(C)C**

C4-C5-P6-C7 angle (degrees): energy (kcal/mol)
-150: 3.6
-120: 3.2
-90: 5.3
-60: 4.5
-30: 2.7
0: 2.0
30: 2.7
60: 1.6
90: 0.0
120: 0.6
150: 4.0
180: 4.9

**C#CCC1=NNCC1**

C2-C3-C4-N5 angle (degrees): energy (kcal/mol)
-150: 0.4
-120: 0.1
-90: 1.4
-60: 3.3
-30: 2.6
0: 2.1
30: 2.6
60: 3.3
90: 1.4
120: 0.1
150: 0.4
180: 1.7